**Geometry, calculated (gas phase, Å, at the energy minimum)**

28
C9H7F6N3O3
H -2.97 -0.45 1.85
O -0.79 2.06 -1.03
F 1.53 -2.00 2.86
H 3.01 -1.25 -3.88
C 0.78 -1.55 0.01
F -1.13 3.81 -2.22
O -0.49 -1.53 2.05
C -0.45 2.68 -2.20
C -0.12 -0.91 0.85
N -1.58 1.04 1.26
C -0.69 0.32 0.52
F 0.84 2.97 -2.26
H -2.00 0.23 3.16
F -0.19 -1.93 4.14
C 0.37 -1.39 3.08
C -0.23 0.83 -0.72
N 2.38 -0.87 -3.21
F -0.77 1.97 -3.27
O 2.57 -2.68 -1.85
N 0.62 0.27 -1.52
H -3.27 1.19 2.42
H 1.20 -2.51 0.26
C 2.10 -1.58 -2.10
C 1.13 -0.93 -1.17
F 0.64 -0.11 3.33
H 1.94 0.02 -3.36
H -1.92 1.85 0.78
C -2.50 0.46 2.23
SMILES: CNc1c(OC(F)(F)F)cc(C(N)=O)nc1OC(F)(F)F

35
C14H13N5O2S
N 2.72 0.60 0.28
C -0.73 -0.10 -0.88
N -0.05 -3.58 1.30
C 2.98 -0.59 0.89
C 1.32 4.66 -2.14
N -0.12 6.50 -1.33
N -1.63 -1.06 -0.88
H -1.09 5.29 0.05
O -0.66 2.62 0.12
H -0.96 0.78 -1.46
H 2.22 2.46 -1.04
C -0.24 -2.39 0.58
C 2.06 -1.58 1.06
C 0.76 -1.40 0.52
C -1.40 -2.15 -0.14
H 0.71 -2.75 3.08
C -3.53 -2.89 -0.87
H -1.03 -3.03 3.12
C -0.34 5.35 -0.72
H -3.30 -2.78 -1.92
H 2.33 -2.50 1.55
H 0.09 -4.40 3.22
N 1.34 2.03 -0.84
C 0.47 4.26 -1.14
C -0.08 -3.43 2.76
H -4.03 -1.99 -0.52
S 1.07 6.31 -2.45
C 1.52 0.78 -0.21
C 0.31 2.91 -0.55
H -0.76 -4.24 1.02
H 2.04 4.08 -2.69
H -4.15 -3.76 -0.70
H 4.00 -0.70 1.25
C 0.49 -0.20 -0.19
O -2.34 -3.12 -0.11
SMILES: CNc1c(OC)ncc2c(NC(=O)c3cnsc3)nccc12